Bond lengths and angles, computed (isolated molecules, atoms numbered as in the SMILES, hydrogens last):

CC(C)(C)C(=O)/C=C/[C@@H](O)Oc1ccccc1

bond: length (Å)
C1-C2: 1.532
C2-C3: 1.532
C2-C4: 1.522
C2-C5: 1.525
C5=O6: 1.215
C5-C7: 1.495
C7=C8: 1.333
C8-C9: 1.497
C9-O10: 1.403
C9-O11: 1.405
O11-C12: 1.373
C12:C13: 1.393
C13:C14: 1.386
C14:C15: 1.393
C15:C16: 1.388
C16:C17: 1.394
C17:C12: 1.391

angle: value (degrees)
C1-C2-C3: 109.8
C1-C2-C4: 109.8
C1-C2-C5: 108.7
C3-C2-C4: 109.8
C3-C2-C5: 109.1
C4-C2-C5: 109.6
C2-C5-O6: 122.0
C2-C5-C7: 117.3
O6-C5-C7: 120.8
C5-C7-C8: 120.3
C7-C8-C9: 125.1
C8-C9-O10: 110.8
C8-C9-O11: 108.6
O10-C9-O11: 112.3

CC(C)(C)C(=O)/C=C/[C@@H](O)[SiH3]

bond: length (Å)
C1-C2: 1.522
C2-C3: 1.532
C2-C4: 1.532
C2-C5: 1.527
C5=O6: 1.216
C5-C7: 1.489
C7=C8: 1.338
C8-C9: 1.487
C9-O10: 1.423
C9-Si11: 1.899

angle: value (degrees)
C1-C2-C3: 109.7
C1-C2-C4: 109.8
C1-C2-C5: 109.6
C3-C2-C4: 109.8
C3-C2-C5: 109.2
C4-C2-C5: 108.7
C2-C5-O6: 121.7
C2-C5-C7: 117.3
O6-C5-C7: 121.0
C5-C7-C8: 120.4
C7-C8-C9: 124.9
C8-C9-O10: 114.0
C8-C9-Si11: 110.2
O10-C9-Si11: 106.0

CC(C)(C)C(=O)/C=C\[C@@H](O)[SiH3]

bond: length (Å)
C1-C2: 1.532
C2-C3: 1.523
C2-C4: 1.533
C2-C5: 1.527
C5=O6: 1.224
C5-C7: 1.478
C7=C8: 1.347
C8-C9: 1.489
C9-O10: 1.414
C9-Si11: 1.909

angle: value (degrees)
C1-C2-C3: 109.7
C1-C2-C4: 109.9
C1-C2-C5: 109.3
C3-C2-C4: 109.4
C3-C2-C5: 109.5
C4-C2-C5: 109.1
C2-C5-O6: 120.2
C2-C5-C7: 117.0
O6-C5-C7: 122.8
C5-C7-C8: 127.9
C7-C8-C9: 131.4
C8-C9-O10: 117.3
C8-C9-Si11: 109.2
O10-C9-Si11: 110.1